Conformers, computed (isolated molecules, atoms numbered as in the SMILES, hydrogens last, from a machine-learned potential, ±0.004 eV):

CC(=O)Nc1cccc(OCCO)c1

conformer	shape	energy above the lowest (eV)
1	C1-C2-N4-C5 -176°; C2-N4-C5-C6 177°; C8-C9-O10-C11 3°; C9-O10-C11-C12 176°; O10-C11-C12-O13 -62°	0.000
2	C1-C2-N4-C5 -176°; C2-N4-C5-C6 -2°; C8-C9-O10-C11 2°; C9-O10-C11-C12 176°; O10-C11-C12-O13 -63°	0.012
3	C1-C2-N4-C5 177°; C2-N4-C5-C6 180°; C8-C9-O10-C11 179°; C9-O10-C11-C12 83°; O10-C11-C12-O13 60°	0.020
4	C1-C2-N4-C5 -177°; C2-N4-C5-C6 -5°; C8-C9-O10-C11 -179°; C9-O10-C11-C12 176°; O10-C11-C12-O13 -63°	0.027
5	C1-C2-N4-C5 -178°; C2-N4-C5-C6 -178°; C8-C9-O10-C11 -179°; C9-O10-C11-C12 -179°; O10-C11-C12-O13 -178°	0.070

ON[C@@H]1C[C@@H]2CCCO[C@@H]2CN1

conformer	shape	energy above the lowest (eV)
1	H13-O1-N2-C3 -124°; O1-N2-C3-C4 69°; N2 on C3 equatorial; C6 on C5 equatorial; O9 on C10 axial; C4 on C5 axial; C11 on C10 equatorial	0.000
2	H13-O1-N2-C3 -90°; O1-N2-C3-C4 -161°; N2 on C3 equatorial; C6 on C5 equatorial; O9 on C10 axial; C4 on C5 axial; C11 on C10 equatorial	0.030
3	H13-O1-N2-C3 -125°; O1-N2-C3-C4 -52°; N2 on C3 equatorial; C6 on C5 equatorial; O9 on C10 axial; C4 on C5 axial; C11 on C10 equatorial	0.167

ON[C@@H]1C[C@@H]2CCCO[C@H]2CN1

conformer	shape	energy above the lowest (eV)
1	H13-O1-N2-C3 123°; O1-N2-C3-C4 179°; N2 on C3 equatorial; C6 on C5 equatorial; O9 on C10 equatorial; C4 on C5 equatorial; C11 on C10 equatorial	0.000
2	H13-O1-N2-C3 -124°; O1-N2-C3-C4 -58°; N2 on C3 equatorial; C6 on C5 equatorial; O9 on C10 equatorial; C4 on C5 equatorial; C11 on C10 equatorial	0.076
3	H13-O1-N2-C3 -127°; O1-N2-C3-C4 -171°; N2 on C3 equatorial; C6 on C5 equatorial; O9 on C10 equatorial; C4 on C5 equatorial; C11 on C10 equatorial	0.094
4	H13-O1-N2-C3 103°; O1-N2-C3-C4 45°; N2 on C3 equatorial; C6 on C5 equatorial; O9 on C10 equatorial; C4 on C5 equatorial; C11 on C10 equatorial	0.116
5	H13-O1-N2-C3 -37°; O1-N2-C3-C4 179°; N2 on C3 equatorial; C6 on C5 equatorial; O9 on C10 equatorial; C4 on C5 equatorial; C11 on C10 equatorial; hydrogen bond O1-H···N12 2.12 Å	0.123

ON[C@@H]1C[C@H]2CCCO[C@H]2CN1

conformer	shape	energy above the lowest (eV)
1	H13-O1-N2-C3 -56°; O1-N2-C3-C4 -170°; N2 on C3 axial; C6 on C5 equatorial; O9 on C10 axial; C4 on C5 axial; C11 on C10 equatorial; hydrogen bond O1-H···N12 2.22 Å	0.000
2	H13-O1-N2-C3 -129°; O1-N2-C3-C4 61°; N2 on C3 axial; C6 on C5 equatorial; O9 on C10 axial; C4 on C5 axial; C11 on C10 equatorial	0.080
3	H13-O1-N2-C3 125°; O1-N2-C3-C4 -72°; N2 on C3 equatorial; C6 on C5 axial; O9 on C10 equatorial; C4 on C5 equatorial; C11 on C10 axial	0.122
4	H13-O1-N2-C3 -38°; O1-N2-C3-C4 178°; N2 on C3 equatorial; C6 on C5 axial; O9 on C10 equatorial; C4 on C5 equatorial; C11 on C10 axial; hydrogen bond O1-H···N12 2.12 Å	0.148
5	H13-O1-N2-C3 -124°; O1-N2-C3-C4 -48°; N2 on C3 axial; C6 on C5 equatorial; O9 on C10 axial; C4 on C5 axial; C11 on C10 equatorial	0.158